**Bond lengths and angles (calculated, isolated molecules, atoms numbered as in the SMILES, hydrogens last)**

**NC(=O)[C@@H]1CCC[C@@H]1CO**

| bond | length (Å) |
| --- | --- |
| N1-C2 | 1.362 |
| C2=O3 | 1.219 |
| C2-C4 | 1.521 |
| C4-C5 | 1.531 |
| C5-C6 | 1.545 |
| C6-C7 | 1.541 |
| C7-C8 | 1.530 |
| C8-C9 | 1.514 |
| C9-O10 | 1.429 |
| C8-C4 | 1.544 |
| N1-H11 | 1.005 |
| N1-H12 | 1.007 |
| C4-H13 | 1.090 |
| C5-H14 | 1.087 |
| C5-H15 | 1.090 |
| C6-H16 | 1.089 |
| C6-H17 | 1.087 |
| C7-H18 | 1.089 |
| C7-H19 | 1.091 |
| C8-H20 | 1.097 |
| C9-H21 | 1.093 |
| C9-H22 | 1.089 |
| O10-H23 | 0.959 |

| angle | value (degrees) |
| --- | --- |
| N1-C2-O3 | 122.5 |
| N1-C2-C4 | 114.7 |
| O3-C2-C4 | 122.7 |
| C2-C4-C5 | 111.3 |
| C2-C4-C8 | 111.4 |
| C5-C4-C8 | 102.3 |
| C4-C5-C6 | 106.0 |
| C5-C6-C7 | 106.0 |
| C6-C7-C8 | 105.0 |
| C7-C8-C9 | 113.5 |
| C7-C8-C4 | 103.2 |
| C9-C8-C4 | 116.2 |
| C8-C9-O10 | 112.8 |

**NC(=O)[C@@H]1CCC[C@H]1CO**

| bond | length (Å) |
| --- | --- |
| N1-C2 | 1.359 |
| C2=O3 | 1.218 |
| C2-C4 | 1.522 |
| C4-C5 | 1.533 |
| C5-C6 | 1.526 |
| C6-C7 | 1.525 |
| C7-C8 | 1.534 |
| C8-C9 | 1.510 |
| C9-O10 | 1.428 |
| C8-C4 | 1.560 |
| N1-H11 | 1.007 |
| N1-H12 | 1.003 |
| C4-H13 | 1.092 |
| C5-H14 | 1.087 |
| C5-H15 | 1.091 |
| C6-H16 | 1.089 |
| C6-H17 | 1.091 |
| C7-H18 | 1.089 |
| C7-H19 | 1.094 |
| C8-H20 | 1.093 |
| C9-H21 | 1.095 |
| C9-H22 | 1.093 |
| O10-H23 | 0.958 |

| angle | value (degrees) |
| --- | --- |
| N1-C2-O3 | 122.8 |
| N1-C2-C4 | 113.9 |
| O3-C2-C4 | 123.3 |
| C2-C4-C5 | 112.1 |
| C2-C4-C8 | 110.4 |
| C5-C4-C8 | 105.8 |
| C4-C5-C6 | 104.3 |
| C5-C6-C7 | 102.6 |
| C6-C7-C8 | 103.9 |
| C7-C8-C9 | 112.3 |
| C7-C8-C4 | 105.2 |
| C9-C8-C4 | 113.1 |
| C8-C9-O10 | 108.5 |

**NC(=O)[C@@H]1CCC[C@@H]1N**

| bond | length (Å) |
| --- | --- |
| N1-C2 | 1.360 |
| C2=O3 | 1.219 |
| C2-C4 | 1.513 |
| C4-C5 | 1.541 |
| C5-C6 | 1.546 |
| C6-C7 | 1.539 |
| C7-C8 | 1.524 |
| C8-N9 | 1.461 |
| C8-C4 | 1.529 |
| N1-H10 | 1.001 |
| N1-H11 | 1.004 |
| C4-H12 | 1.095 |
| C5-H13 | 1.089 |
| C5-H14 | 1.090 |
| C6-H15 | 1.089 |
| C6-H16 | 1.087 |
| C7-H17 | 1.091 |
| C7-H18 | 1.090 |
| C8-H19 | 1.093 |
| N9-H20 | 1.011 |
| N9-H21 | 1.013 |

| angle | value (degrees) |
| --- | --- |
| N1-C2-O3 | 121.7 |
| N1-C2-C4 | 115.4 |
| O3-C2-C4 | 122.8 |
| C2-C4-C5 | 116.0 |
| C2-C4-C8 | 113.5 |
| C5-C4-C8 | 104.3 |
| C4-C5-C6 | 105.2 |
| C5-C6-C7 | 105.6 |
| C6-C7-C8 | 104.8 |
| C7-C8-N9 | 109.3 |
| C7-C8-C4 | 101.5 |
| N9-C8-C4 | 109.0 |